Computed electron affinities of radicals (isolated molecules, 298.15 K, ±3 kJ/mol):

| radical | anion | electron affinity (kJ/mol) |
| --- | --- | --- |
| C=COCCC[O] | C=COCCC[O-] | 196 |
| CSc1nc2ccc([O])cc2[nH]1 | CSc1nc2ccc([O-])cc2[nH]1 | 207 |
| [CH2]C(=O)OCNCC(F)(F)F | [CH2-]C(=O)OCNCC(F)(F)F | 212 |
| [CH2]S(=O)(=O)c1ccccc1CNC(=O)Nc1nc[nH]n1 | [CH2-]S(=O)(=O)c1ccccc1CNC(=O)Nc1nc[nH]n1 | 253 |
| CSC1=Nc2ccc(O)cc2[N]1 | CSc1nc2ccc(O)cc2[n-]1 | 279 |
| CS(=O)(=O)c1ccccc1CNC(=O)[N]c1nc[nH]n1 | CS(=O)(=O)c1ccccc1CNC(=O)[N-]c1nc[nH]n1 | 284 |
| CS(=O)(=O)c1ccccc1C[N]C(=O)Nc1nc[nH]n1 | CS(=O)(=O)c1ccccc1C[N-]C(=O)Nc1nc[nH]n1 | 330 |
| CS(=O)(=O)c1ccccc1CNC(=O)NC1=N[N]C=N1 | CS(=O)(=O)c1ccccc1CNC(=O)Nc1nc[n-]n1 | 346 |